**Calculated electron affinities of radicals (gas phase, 298.15 K, ±2 kJ/mol)**

radical	anion	electron affinity (kJ/mol)
[CH2]C(=O)Nc1c[nH]c(NC(C)=O)n1	[CH2-]C(=O)Nc1c[nH]c(NC(C)=O)n1	161.8
[CH2]C(=O)Nc1nc(NC(C)=O)c[nH]1	[CH2-]C(=O)Nc1nc(NC(C)=O)c[nH]1	224.3
CC(=O)[N]c1c[nH]c(NC(C)=O)n1	CC(=O)[N-]c1c[nH]c(NC(C)=O)n1	227.3
CC(=O)NC1=C[N]C(NC(C)=O)=N1	CC(=O)Nc1c[n-]c(NC(C)=O)n1	253.5
CN(C)c1cscc1C([O])=O	CN(C)c1cscc1C(=O)[O-]	341.2